## Bonds broken and formed (computed, isolated molecules, 298.15 K, bond dissociation enthalpies in kcal/mol, machine-learned potential, ±0.5 kcal/mol)

CC(C)C1CCCCC1C + chloromethane (CCl) → CCC1CCCCC1C(C)C + hydrogen chloride (Cl)
Broken: C-H in CC(C)C1CCCCC1C 101.3, C-Cl in chloromethane (CCl) 83.6
Formed: C-C in CCC1CCCCC1C(C)C 88.3, H-Cl in hydrogen chloride (Cl) 103.0
ΔH = 184.9 - 191.3 = -6.4 kcal/mol

CC(C=O)S(C)=O + hydrogen chloride (Cl) → CC(Cl)S(C)=O + formaldehyde (C=O)
Broken: C-C in CC(C=O)S(C)=O 79.5, Cl-H in hydrogen chloride (Cl) 103.0
Formed: C-Cl in CC(Cl)S(C)=O 82.0, C-H in formaldehyde (C=O) 88.1
ΔH = 182.5 - 170.1 = 12.4 kcal/mol

CN(C)N1CCN(C(C)(C)C)CC1 + ammonia (N) → CC(C)(C)N + CN(C)N1CCNCC1
Broken: C-N in CN(C)N1CCN(C(C)(C)C)CC1 76.5, N-H in ammonia (N) 107.2
Formed: C-N in CC(C)(C)N 85.8, N-H in CN(C)N1CCNCC1 95.5
ΔH = 183.7 - 181.3 = 2.4 kcal/mol